Reaction enthalpies from bond strengths, computed (gas phase, 298.15 K, bond dissociation enthalpies in kJ/mol, ±2 kJ/mol)

CCc1cccc(CCN(C)C)c1 + [H][H] (hydrogen) → CNC (dimethylamine) + CCc1cccc(CC)c1; broken N-C in CCc1cccc(CCN(C)C)c1 333, H-H in [H][H] (hydrogen) 435; formed N-H in CNC (dimethylamine) 393, C-H in CCc1cccc(CC)c1 426; ΔH 768 - 819 = -51 kJ/mol